# Bond dissociation enthalpy by substituent (computed, isolated molecules, 298.15 K, ±0.5 kcal/mol)

{"substituent": "acetyl", "molecule": "CC(=O)C(Nc1ccncc1)C(=O)O", "product": "CC(=O)[CH]Nc1ccncc1 + O=[C]O", "bond_dissociation_enthalpy_kcal_per_mol": 68.0}
{"substituent": "2-furyl", "molecule": "O=C(O)C(Nc1ccncc1)c1ccco1", "product": "O=[C]O + [CH](Nc1ccncc1)c1ccco1", "bond_dissociation_enthalpy_kcal_per_mol": 71.2}
{"substituent": "allyl", "molecule": "C=CCC(Nc1ccncc1)C(=O)O", "product": "C=CC[CH]Nc1ccncc1 + O=[C]O", "bond_dissociation_enthalpy_kcal_per_mol": 83.0}
{"substituent": "methyl", "molecule": "CC(Nc1ccncc1)C(=O)O", "product": "C[CH]Nc1ccncc1 + O=[C]O", "bond_dissociation_enthalpy_kcal_per_mol": 83.6}
{"substituent": "H", "molecule": "O=C(O)CNc1ccncc1", "product": "O=[C]O + [CH2]Nc1ccncc1", "bond_dissociation_enthalpy_kcal_per_mol": 84.1}
{"substituent": "methoxy", "molecule": "COC(Nc1ccncc1)C(=O)O", "product": "CO[CH]Nc1ccncc1 + O=[C]O", "bond_dissociation_enthalpy_kcal_per_mol": 84.4}